Enthalpies of isomers (computed, isolated molecules, 298.15 K, ±0.3 kcal/mol)

**C7H8N2O2**

isomer,enthalpy above the lowest of these (kcal/mol)
N#C/C=N/OC(=O)CC1CC1,0.5
N#C/C=N\OC(=O)CC1CC1,0.0

**C13H14O3**

isomer,enthalpy above the lowest of these (kcal/mol)
CC(=O)[C@@H]1C[C@@H](Cc2ccccc2)C(=O)O1,0.7
CC(=O)[C@@H]1C[C@H](Cc2ccccc2)C(=O)O1,0.0

**C9H9BF3N5O4**

isomer,enthalpy above the lowest of these (kcal/mol)
C#C[C@@](/C=N\O)(OB(O)OCN)c1cnc(C(F)(F)F)nn1,0.6
C#C[C@@](/C=N/O)(OB(O)OCN)c1cnc(C(F)(F)F)nn1,0.0

**C9H18N2O**

isomer,enthalpy above the lowest of these (kcal/mol)
C=C(C)C/N=C(/CN(C)C)OC,3.2
C=C(C)C/N=C(\CN(C)C)OC,0.0

**C13H21NO3**

isomer,enthalpy above the lowest of these (kcal/mol)
CC(=O)[C@@H]1CC[C@H]2CCC[C@@H](C(=O)O)N[C@H]2C1,2.0
CC(=O)[C@@H]1CC[C@H]2CCC[C@@H](C(=O)O)N[C@@H]2C1,1.4
CC(=O)[C@@H]1CC[C@@H]2CCC[C@@H](C(=O)O)N[C@H]2C1,0.8
CC(=O)[C@@H]1CC[C@@H]2CCC[C@H](C(=O)O)N[C@H]2C1,0.0

**C10H13N3O2**

isomer,enthalpy above the lowest of these (kcal/mol)
CN(C)/C=N\Cc1ccc([N+](=O)[O-])cc1,8.5
CN(C)/C=N/Cc1ccc([N+](=O)[O-])cc1,0.0